Enthalpies of isomers of C6H13NO4S2 (computed, isolated molecules, 298.15 K, ±0.01 eV):

{"isomer": "CO/C(CS(C)(=O)=O)=N\\C[S@](C)=O", "delta_h_relative_to_the_lowest_isomer_listed_ev": 0.172}
{"isomer": "CO/C(CS(C)(=O)=O)=N/C[S@](C)=O", "delta_h_relative_to_the_lowest_isomer_listed_ev": 0.000}